**Reaction energies, computed (gas phase, 298.15 K, ±0.7 kcal/mol)**

reaction: type; heat of reaction (kcal/mol); ΔG (kcal/mol)
C=C(C)C(=O)C1CO1 + methane, C = isobutene, C=C(C)C + formyloxirane, O=CC1CO1: exchange of groups with methane; 7.4; 5.8
C=C(C)C(=O)C1CO1 + hydrogen bromide, Br = CC(C)(Br)C(=O)C1CO1: addition of hydrogen bromide to the C=C bond; -16.9; -5.7
C=C(C)C(=O)C1CO1 + hydrogen, [H][H] = CC(C)C(=O)C1CO1: hydrogenation of the C=C bond; -30.0; -21.1
C=C(C)C(=O)C1CO1 + water, O = CC(CO)C(=O)C1CO1: addition of water to the C=C bond; -9.5; 2.4
C=C(C)C(=O)C1CO1 + hydrogen bromide, Br = CC(CBr)C(=O)C1CO1: addition of hydrogen bromide to the C=C bond; -15.3; -4.2
C=C(C)C(=O)C1CO1 + 1,3-butadiene, C=CC=C = CC1(C(=O)C2CO2)CC=CCC1: Diels-Alder reaction with 1,3-butadiene; -37.2; -21.9
C=C(C)C(=O)C1CO1 + methane, C = C=C(C)C=O + methyloxirane, CC1CO1: exchange of groups with methane; 2.8; 0.9
C=C(C)C(=O)C1CO1 + water, O = C=C(C)C(O)(O)C1CO1: hydration of the carbonyl group; -7.6; 4.8
ClC1CCC1Oc1ccccc1 + chlorine, ClCl = Clc1ccc(OC2CCC2Cl)cc1 + hydrogen chloride, Cl: chlorination of the aromatic ring; -29.0; -28.5
ClC1CCC1Oc1ccccc1 + chlorine, ClCl = ClC1CCC1(Cl)Oc1ccccc1 + hydrogen chloride, Cl: chlorination of a saturated carbon; -29.9; -28.8
ClC1CCC1Oc1ccccc1 + hydrogen, [H][H] = CC(Cl)C(C)Oc1ccccc1: opening of the four-membered ring with hydrogen; -34.2; -26.4
ClC1CCC1Oc1ccccc1 = C1=C(Oc2ccccc2)CC1 + hydrogen chloride, Cl: loss of hydrogen chloride; 18.2; 7.0
ClC1CCC1Oc1ccccc1 + nitric acid, O[N+](=O)[O-] = O=[N+]([O-])c1cccc(OC2CCC2Cl)c1 + water, O: nitration of the aromatic ring with nitric acid; -30.4; -28.8
ClC1CCC1Oc1ccccc1 + chlorine, ClCl = Clc1ccccc1OC1CCC1Cl + hydrogen chloride, Cl: chlorination of the aromatic ring; -26.7; -26.1
ClC1CCC1Oc1ccccc1 + nitric acid, O[N+](=O)[O-] = O=[N+]([O-])c1ccc(OC2CCC2Cl)cc1 + water, O: nitration of the aromatic ring with nitric acid; -31.5; -29.9
ClC1CCC1Oc1ccccc1 = C1=CC(Oc2ccccc2)C1 + hydrogen chloride, Cl: loss of hydrogen chloride; 21.3; 10.4
COCC(O)(C#N)CN(C)C + chlorine, ClCl = CN(C)CC(O)(C#N)COCCl + hydrogen chloride, Cl: chlorination of a saturated carbon; -31.9; -31.0
COCC(O)(C#N)CN(C)C + chlorine, ClCl = COCC(O)(C#N)CN(C)CCl + hydrogen chloride, Cl: chlorination of a saturated carbon; -32.5; -32.0
COCC(O)(C#N)CN(C)C + methane, C = acetonitrile, CC#N + COCC(O)CN(C)C: exchange of groups with methane; 0.7; -0.9
COCC(O)(C#N)CN(C)C + water, O = COCC(O)(CN(C)C)C(N)=O: addition of water to the C≡N bond; -22.7; -11.1
COCC(O)(C#N)CN(C)C = COC=C(C#N)CN(C)C + water, O: loss of water; 5.8; -6.1
COCC(O)(C#N)CN(C)C + methane, C = trimethylamine, CN(C)C + COCC(C)(O)C#N: exchange of groups with methane; 3.7; 2.0
COCC(O)(C#N)CN(C)C = COCC(C#N)=CN(C)C + water, O: loss of water; 3.5; -8.8